**Calculated proton affinities (gas phase, 298.15 K, ±0.5 kcal/mol)**

**C#CCC(=O)OC(C)=O**

ion formed            atom  proton affinity (kcal/mol)
C#CCC(=O)OC(C)=[OH+]  O     195.8
C#CCC(=[OH+])OC(C)=O  O     195.2

**C#CCCC(=O)C(C)C**

ion formed           atom  proton affinity (kcal/mol)
C#CCCC(=[OH+])C(C)C  O     204.9

**C#CCCC(=O)CO**

ion formed        atom  proton affinity (kcal/mol)
C#CCCC(=[OH+])CO  O     199.0

**C#CCCC(=O)Cl**

ion formed        atom  proton affinity (kcal/mol)
C#CCCC(=[OH+])Cl  O     184.9

**C=C(C)CC(=O)OC**

ion formed          atom  proton affinity (kcal/mol)
C=C(C)CC(=[OH+])OC  O     203.3
C=C(C)CC(=O)[OH+]C  O     183.8

**C=C(C)CC=O**

ion formed      atom  proton affinity (kcal/mol)
C=C(C)CC=[OH+]  O     193.3